# Geometry, calculated (gas phase, Å, at the energy minimum)

34
C11H16N2O4S
C 1.19 1.63 -0.09
C 1.60 0.45 2.01
H 2.68 0.87 -1.99
C 1.45 2.82 0.59
C -2.78 -2.54 -0.91
C 1.79 2.84 1.93
O 1.46 -1.17 -1.40
O 1.36 -2.15 0.88
H 2.13 1.66 3.70
O -3.21 -2.62 0.43
H -3.13 -3.44 -1.41
H 1.98 3.78 2.42
H -0.94 -2.08 1.68
H -3.24 -1.67 -1.40
H 1.65 -0.49 2.54
S 0.95 -1.15 -0.05
H -0.80 -3.34 -0.61
H -0.94 -2.30 -2.04
N -1.37 -1.29 1.20
C -0.84 -1.24 -0.15
C 1.87 1.65 2.65
H 0.88 3.50 -2.16
C -1.26 -2.43 -1.00
N 2.11 1.64 -2.32
H 0.18 0.88 -1.84
H 1.37 3.75 0.04
C -2.80 -1.48 1.16
H -1.17 -0.30 -0.62
C 1.27 0.44 0.66
H -3.17 -1.61 2.17
H 1.90 1.43 -3.29
H -3.24 -0.58 0.71
O 0.19 2.87 -1.93
C 0.87 1.68 -1.57

Structure: N[C@H](O)c1ccccc1S(=O)(=O)[C@H]1CCOCN1

27
C8H9N7O3
H -4.79 2.25 1.24
N 2.32 -0.37 -0.86
N 3.74 -3.67 -0.28
N -1.36 0.29 0.31
C -3.84 4.07 0.62
H -0.74 1.02 -0.02
H -4.62 4.78 0.80
C 3.68 -2.45 -1.02
H 3.67 -2.71 -2.09
C -2.56 4.21 0.14
H -2.06 5.12 -0.17
N -3.98 2.74 0.88
C 1.22 -2.19 -0.21
H 4.54 -4.21 -0.59
H 4.53 -0.71 -0.94
N -1.93 3.00 0.10
H 0.85 -3.16 0.06
O 4.79 -1.61 -0.76
C -0.90 -1.00 0.34
C -2.82 2.14 0.55
N 1.14 0.03 -0.52
H 3.88 -3.46 0.70
N 0.45 -1.07 -0.12
C 2.41 -1.72 -0.69
C -2.63 0.69 0.71
O -3.51 -0.03 1.13
O -1.47 -1.99 0.69

Structure: N[C@H](O)c1cn(C(=O)NC(=O)c2ncc[nH]2)nn1

21
C7H5F3N4O2
F -1.65 1.58 1.60
N -2.70 -0.45 -1.69
C 0.35 -0.25 0.30
H 2.80 0.59 -0.15
C -0.84 0.23 -0.15
N 2.36 1.19 0.54
C -1.55 -0.60 -1.07
N -1.78 -2.45 -2.30
C 0.82 -1.55 -0.17
C 1.28 0.51 1.22
O 1.82 -0.44 2.11
C -0.98 -1.84 -1.45
H 1.77 -1.90 0.23
H 2.54 0.00 2.57
H 0.72 1.27 1.77
N 0.22 -2.33 -1.01
C -1.38 1.57 0.29
F -2.49 1.90 -0.35
O -2.83 -1.59 -2.43
H 2.03 2.02 0.07
F -0.49 2.55 0.07

Structure: N[C@H](O)c1cnc2nonc2c1C(F)(F)F

15
C4H6N4O
O -1.46 0.93 -1.61
C 0.52 -0.67 1.10
N 0.82 1.19 -0.33
N 1.73 -0.54 1.60
H 3.44 0.63 1.47
N -1.65 -1.26 -0.73
C 2.44 0.48 1.09
N 2.05 1.34 0.16
H -0.70 1.53 -1.61
C -1.34 0.12 -0.47
H -0.10 -1.48 1.45
H -2.05 0.46 0.29
C 0.05 0.21 0.11
H -1.11 -1.58 -1.53
H -2.63 -1.35 -0.98

Structure: N[C@H](O)c1cncnn1